Isomers of C7H12N2O2, computed (isolated molecules, 298.15 K, machine-learned potential, ±0.5 kcal/mol):

{"isomer": "NCN1CC[C@@H](C=O)CC1=O", "delta_h_relative_to_the_lowest_isomer_listed_kcal_per_mol": 14.5}
{"isomer": "CC(=O)O/C=C\\C=N\\N(C)C", "delta_h_relative_to_the_lowest_isomer_listed_kcal_per_mol": 55.1}
{"isomer": "CC(=O)NCN(C)/C=C/C=O", "delta_h_relative_to_the_lowest_isomer_listed_kcal_per_mol": 25.1}
{"isomer": "CC(=O)[C@@H]1CCN(C(N)=O)C1", "delta_h_relative_to_the_lowest_isomer_listed_kcal_per_mol": 0.0}